Conformers, computed (isolated molecules, atoms numbered as in the SMILES, hydrogens last, from a machine-learned potential, ±0.4 kJ/mol):

CS/N=C/C=C\O:

conformer: shape | relative energy (kJ/mol)
1: C1-S2-N3-C4 180°; N3-C4-C5-C6 0°; C5-C6-O7-H14 0°; hydrogen bond O7-H···N3 1.78 Å | 0.0
2: C1-S2-N3-C4 -180°; N3-C4-C5-C6 180°; C5-C6-O7-H14 180° | 31.5
3: C1-S2-N3-C4 -180°; N3-C4-C5-C6 180°; C5-C6-O7-H14 0° | 32.0

CS/N=C\C=C/O:

1: C1-S2-N3-C4 180°; N3-C4-C5-C6 180°; C5-C6-O7-H14 0° | 0.0
2: C1-S2-N3-C4 -180°; N3-C4-C5-C6 180°; C5-C6-O7-H14 -180° | 1.0

CS/N=C\C=C\O:

1: C1-S2-N3-C4 -180°; N3-C4-C5-C6 180°; C5-C6-O7-H14 0° | 0.0
2: C1-S2-N3-C4 180°; N3-C4-C5-C6 180°; C5-C6-O7-H14 -180° | 5.5
3: C1-S2-N3-C4 179°; N3-C4-C5-C6 0°; C5-C6-O7-H14 -180° | 12.1

O=C=C(Cc1ccc(Cl)cc1)c1ccccc1:

1: C2-C3-C4-C5 -115°; C3-C4-C5-C6 -151°; C2-C3-C12-C13 2° | 0.0
2: C2-C3-C4-C5 1°; C3-C4-C5-C6 -90°; C2-C3-C12-C13 -1° | 0.8